A relaxed molecule: calculated positions (Å); atoms in the order of the SMILES, hydrogens last

**O=C(OO)[C@H]1CCC[C@@H]1O**

atom x y z
O1 1.778 -0.374 1.824
C2 0.749 -0.820 1.363
O3 -0.004 -1.705 2.033
O4 0.595 -2.028 3.301
C5 0.176 -0.494 0.021
C6 -1.349 -0.355 -0.059
C7 -1.588 0.590 -1.265
C8 -0.198 1.078 -1.711
C9 0.693 0.847 -0.506
O10 2.051 0.839 -0.869
H11 1.395 -1.464 3.262
H12 0.526 -1.268 -0.668
H13 -1.839 -1.319 -0.169
H14 -1.726 0.092 0.861
H15 -2.215 1.426 -0.966
H16 -2.103 0.079 -2.075
H17 -0.191 2.114 -2.041
H18 0.190 0.466 -2.527
H19 0.502 1.616 0.255
H20 2.554 0.682 -0.065

Double bond: O1=C2